## Calculated enthalpies of homolysis (gas phase, 298.15 K, from a machine-learned potential, ±0.019 eV)

### CC(=O)CC(C)CS

bond: radicals formed | enthalpy of homolysis (eV)
C-C: [CH3] (methyl radical) + CC(CS)C[C]=O | 3.675
C-C: C[C]=O (acetyl radical) + [CH2]C(C)CS | 3.670
C-C: [CH2]C(C)=O + C[CH]CS | 3.564
C-C: CC(=O)C[CH]CS + [CH3] (methyl radical) | 3.840
C-C: C[CH]CC(C)=O + [CH2]S | 3.593
C-S: [CH2]C(C)CC(C)=O + [SH] (sulfanyl radical) | 3.277
C-H: [CH2]C(=O)CC(C)CS + [H] (hydrogen atom) | 4.204
C-H: CC(=O)[CH]C(C)CS + [H] (hydrogen atom) | 4.016
C-H: C[C](CS)CC(C)=O + [H] (hydrogen atom) | 4.171
C-H: [CH2]C(CS)CC(C)=O + [H] (hydrogen atom) | 4.430
C-H: CC(=O)CC(C)[CH]S + [H] (hydrogen atom) | 4.080
S-H: CC(=O)CC(C)C[S] + [H] (hydrogen atom) | 3.746

### CP(C)C1=CCC1

C-P: [CH3] (methyl radical) + C[P]C1=CCC1 | 3.007
C-P: C[P]C + [C]1=CCC1 | 3.770
C-H: [CH2]P(C)C1=CCC1 + [H] (hydrogen atom) | 4.240
C-H: CP(C)C1=[C]CC1 + [H] (hydrogen atom) | 4.824
C-H: CP(C)C1=C[CH]C1 + [H] (hydrogen atom) | 3.869
C-H: CP(C)C1=CC[CH]1 + [H] (hydrogen atom) | 3.998

### ONc1ncns1

N-O: [OH] (hydroxyl radical) + [NH]c1ncns1 | 2.242
C-N: [NH]O + [c]1ncns1 | 3.813
O-H: [O]Nc1ncns1 + [H] (hydrogen atom) | 3.270
N-H: O[N]c1ncns1 + [H] (hydrogen atom) | 3.405
C-H: ONc1n[c]ns1 + [H] (hydrogen atom) | 4.901